Reaction energies (computed, isolated molecules, 298.15 K, ±0.02 to 0.05 eV):

| reaction | heat of reaction (eV) |
| --- | --- |
| N#CC1C(CF)CCCC1CCO + ClCl = N#CC1C(CCO)CCC(Cl)C1CF + Cl | -1.266 |
| N#CC1C(CF)CCCC1CCO + C = C#N + CC1C(CF)CCCC1CCO | 0.628 |
| C=CC(C=O)C1CC1 + [H][H] = C=CC(C=O)CCC | -1.598 |
| C=CC(C=O)C1CC1 + C = C=CC(C)C1CC1 + C=O | 0.406 |
| NS(=O)(=O)c1coc(COc2cncc3cn[nH]c23)n1 + O[N+](=O)[O-] = NS(=O)(=O)c1coc(COc2c([N+](=O)[O-])ncc3cn[nH]c23)n1 + O | -1.117 |
| NS(=O)(=O)c1coc(COc2cncc3cn[nH]c23)n1 + C = COc1cncc2cn[nH]c12 + Cc1nc(S(N)(=O)=O)co1 | 0.084 |
| O=C(O)CNBr + C = CC(=O)O + CNBr | 0.108 |
| O=C(O)CNBr + CO = COC(=O)CNBr + O | -0.232 |
| CS(=O)(=O)c1cc(-c2cccs2)n[nH]1 + ClCl = CS(=O)(=O)c1[nH]nc(-c2cccs2)c1Cl + Cl | -1.079 |
| CS(=O)(=O)c1cc(-c2cccs2)n[nH]1 + O[N+](=O)[O-] = CS(=O)(=O)c1cc(-c2sccc2[N+](=O)[O-])n[nH]1 + O | -1.140 |
| COc1ncnc(F)n1 + O[N+](=O)[O-] = COc1nc(F)nc([N+](=O)[O-])n1 + O | -0.929 |
| COc1ncnc(F)n1 + ClCl = COc1nc(F)nc(Cl)n1 + Cl | -1.270 |
| CN(C)C1COC(N(C)C)C1 + ClCl = CN(C)C1COC(N(C)C)C1Cl + Cl | -1.224 |
| CN(C)C1COC(N(C)C)C1 + ClCl = CN(C)C1CC(Cl)(N(C)C)CO1 + Cl | -1.551 |
| [SiH3]CN=C=S + ClCl = [SiH3]C(Cl)N=C=S + Cl | -1.155 |